Computed heats of reaction (isolated molecules, 298.15 K, from a machine-learned potential, ±0.8 kcal/mol)

reaction	ΔH (kcal/mol)	Gibbs energy of reaction (kcal/mol)
CS(=O)(=O)c1cc(CF)no1 + chlorine (ClCl) → O=S(=O)(CCl)c1cc(CF)no1 + hydrogen chloride (Cl)	-21.9	-21.2
CS(=O)(=O)c1cc(CF)on1 + nitric acid (O[N+](=O)[O-]) → CS(=O)(=O)c1noc(CF)c1[N+](=O)[O-] + water (O)	-18.5	-16.6
CS(=O)(=O)c1cc(CN)no1 + methane (C) → methylamine (CN) + Cc1cc(S(C)(=O)=O)on1	3.4	1.4
CS(=O)(=O)c1cc(Cc2ccccc2)no1 + nitric acid (O[N+](=O)[O-]) → CS(=O)(=O)c1cc(Cc2ccccc2[N+](=O)[O-])no1 + water (O)	-28.2	-26.2